Electron affinities of radicals (calculated, isolated molecules, 298.15 K, machine-learned potential, ±0.5 kcal/mol):

radical: anion; electron affinity (kcal/mol)
- Cc1nc(C[O])cc(C(N)=O)n1: Cc1nc(C[O-])cc(C(N)=O)n1; 57.2
- Cc1cc([S])nc(C(C)(C)C)n1: Cc1cc([S-])nc(C(C)(C)C)n1; 69.9
- Cc1nc([O])cc(N(C)C)n1: Cc1nc([O-])cc(N(C)C)n1; 71.6
- Cc1nc(CO)cc(C([NH])=O)n1: Cc1nc(CO)cc(C([NH-])=O)n1; 77.0
- Cc1nc([S])cc([N+](=O)[O-])n1: Cc1nc([S-])cc([N+](=O)[O-])n1; 83.6